Conformers, computed (gas phase, atoms numbered as in the SMILES, hydrogens last, machine-learned potential, ±0.1 kcal/mol):

OB(O)[C@]1(O)C[C@H]2CC[C@H]3SCS[C@]23[C@@H](O)C1:

conformer	shape	energy above the lowest (kcal/mol)
1	H18-O1-B2-O3 -180°; O1-B2-O3-H19 0°; O1-B2-C4-O5 -5°; B2-C4-O5-H20 148°; C14-C15-O16-H32 -74°; B2 on C4 equatorial; O5 on C4 axial; C8 on C7 axial; S13 on C14 axial; C10 on C14 equatorial; O16 on C15 axial; hydrogen bond O1-H···O5 2.05 Å; hydrogen bond O5-H···O16 1.90 Å	0.00
2	H18-O1-B2-O3 1°; O1-B2-O3-H19 -178°; O1-B2-C4-O5 -164°; B2-C4-O5-H20 69°; C14-C15-O16-H32 80°; B2 on C4 equatorial; O5 on C4 axial; C8 on C7 axial; S13 on C14 axial; C10 on C14 equatorial; O16 on C15 axial; hydrogen bond O3-H···O5 2.26 Å; hydrogen bond O16-H···O5 1.96 Å	4.97
3	H18-O1-B2-O3 -179°; O1-B2-O3-H19 178°; O1-B2-C4-O5 171°; B2-C4-O5-H20 -83°; C14-C15-O16-H32 94°; B2 on C4 equatorial; O5 on C4 axial; C8 on C7 axial; S13 on C14 axial; C10 on C14 equatorial; O16 on C15 axial; hydrogen bond O3-H···O5 2.17 Å; hydrogen bond O16-H···O5 1.90 Å	7.12

OB(O)[C@]1(O)C[C@H]2CC[C@@H]3SCS[C@]23[C@@H](O)C1:

conformer	shape	energy above the lowest (kcal/mol)
1	H18-O1-B2-O3 0°; O1-B2-O3-H19 -179°; O1-B2-C4-O5 176°; B2-C4-O5-H20 174°; C14-C15-O16-H32 -47°; B2 on C4 axial; O5 on C4 equatorial; C8 on C7 equatorial; S13 on C14 equatorial; C10 on C14 axial; O16 on C15 equatorial; hydrogen bond O3-H···O5 2.05 Å	0.00
2	H18-O1-B2-O3 0°; O1-B2-O3-H19 -179°; O1-B2-C4-O5 -174°; B2-C4-O5-H20 97°; C14-C15-O16-H32 46°; B2 on C4 axial; O5 on C4 equatorial; C8 on C7 equatorial; S13 on C14 equatorial; C10 on C14 axial; O16 on C15 equatorial; hydrogen bond O3-H···O5 2.10 Å	3.64
3	H18-O1-B2-O3 -180°; O1-B2-O3-H19 -1°; O1-B2-C4-O5 -14°; B2-C4-O5-H20 -86°; C14-C15-O16-H32 49°; B2 on C4 axial; O5 on C4 equatorial; C8 on C7 equatorial; S13 on C14 equatorial; C10 on C14 axial; O16 on C15 equatorial; hydrogen bond O1-H···O5 2.14 Å	3.84
4	H18-O1-B2-O3 -1°; O1-B2-O3-H19 -175°; O1-B2-C4-O5 -94°; B2-C4-O5-H20 -60°; C14-C15-O16-H32 51°; B2 on C4 axial; O5 on C4 equatorial; C8 on C7 equatorial; S13 on C14 equatorial; C10 on C14 axial; O16 on C15 equatorial	8.12

OB(O)[C@]1(S)CCCO[C@H]1Sc1cncnc1:

conformer	shape	energy above the lowest (kcal/mol)
1	H18-O1-B2-O3 174°; O1-B2-O3-H19 0°; O1-B2-C4-S5 -141°; B2-C4-S5-H20 173°; O9-C10-S11-C12 -67°; B2 on C4 axial; S5 on C4 equatorial; S11 on C10 axial; hydrogen bond O1-H···O9 1.93 Å	0.00
2	H18-O1-B2-O3 -1°; O1-B2-O3-H19 -179°; O1-B2-C4-S5 -170°; B2-C4-S5-H20 66°; O9-C10-S11-C12 -84°; B2 on C4 equatorial; S5 on C4 axial; S11 on C10 equatorial	0.42
3	H18-O1-B2-O3 -3°; O1-B2-O3-H19 179°; O1-B2-C4-S5 177°; B2-C4-S5-H20 -81°; O9-C10-S11-C12 59°; B2 on C4 equatorial; S5 on C4 axial; S11 on C10 equatorial	1.85
4	H18-O1-B2-O3 -2°; O1-B2-O3-H19 2°; O1-B2-C4-S5 -91°; B2-C4-S5-H20 -52°; O9-C10-S11-C12 -66°; B2 on C4 axial; S5 on C4 equatorial; S11 on C10 axial	3.49
5	H18-O1-B2-O3 2°; O1-B2-O3-H19 1°; O1-B2-C4-S5 103°; B2-C4-S5-H20 -165°; O9-C10-S11-C12 -66°; B2 on C4 axial; S5 on C4 equatorial; S11 on C10 axial	4.41

OB(O)[C@]1(S)CCCO[C@@H]1Sc1cncnc1:

conformer	shape	energy above the lowest (kcal/mol)
1	H18-O1-B2-O3 -172°; O1-B2-O3-H19 -2°; O1-B2-C4-S5 -42°; B2-C4-S5-H20 155°; O9-C10-S11-C12 65°; B2 on C4 equatorial; S5 on C4 axial; S11 on C10 axial	0.00
2	H18-O1-B2-O3 2°; O1-B2-O3-H19 1°; O1-B2-C4-S5 -68°; B2-C4-S5-H20 49°; O9-C10-S11-C12 75°; B2 on C4 equatorial; S5 on C4 axial; S11 on C10 axial	3.39
3	H18-O1-B2-O3 2°; O1-B2-O3-H19 1°; O1-B2-C4-S5 -67°; B2-C4-S5-H20 49°; O9-C10-S11-C12 76°; B2 on C4 equatorial; S5 on C4 axial; S11 on C10 axial	3.44
4	H18-O1-B2-O3 -170°; O1-B2-O3-H19 -178°; O1-B2-C4-S5 -47°; B2-C4-S5-H20 -42°; O9-C10-S11-C12 71°; B2 on C4 equatorial; S5 on C4 axial; S11 on C10 axial	3.85
5	H18-O1-B2-O3 4°; O1-B2-O3-H19 -2°; O1-B2-C4-S5 -48°; B2-C4-S5-H20 43°; O9-C10-S11-C12 78°	9.65

OB(O)C1(S)CCNCC1:

conformer	shape	energy above the lowest (kcal/mol)
1	H11-O1-B2-O3 -3°; O1-B2-O3-H12 -178°; O1-B2-C4-S5 -92°; B2-C4-S5-H13 -64°; B2 on C4 axial; S5 on C4 equatorial	0.00
2	H11-O1-B2-O3 -3°; O1-B2-O3-H12 5°; O1-B2-C4-S5 -84°; B2-C4-S5-H13 65°; B2 on C4 axial; S5 on C4 equatorial	1.22
3	H11-O1-B2-O3 -4°; O1-B2-O3-H12 3°; O1-B2-C4-S5 -95°; B2-C4-S5-H13 -66°; B2 on C4 axial; S5 on C4 equatorial	1.44
4	H11-O1-B2-O3 -3°; O1-B2-O3-H12 2°; O1-B2-C4-S5 -99°; B2-C4-S5-H13 164°; B2 on C4 axial; S5 on C4 equatorial	3.41

OB(O)[C@]1(Sc2cnncn2)CCSCO1:

conformer	shape	energy above the lowest (kcal/mol)
1	H17-O1-B2-O3 179°; O1-B2-O3-H18 9°; O1-B2-C4-S5 -142°; B2-C4-S5-C6 43°; C4-S5-C6-C7 172°; hydrogen bond O1-H···O16 2.19 Å	0.00
2	H17-O1-B2-O3 179°; O1-B2-O3-H18 175°; O1-B2-C4-S5 -114°; B2-C4-S5-C6 -74°; C4-S5-C6-C7 -165°; B2 on C4 equatorial; S5 on C4 axial; hydrogen bond O1-H···O16 2.10 Å; hydrogen bond O3-H···N11 1.88 Å	0.88
3	H17-O1-B2-O3 166°; O1-B2-O3-H18 179°; O1-B2-C4-S5 50°; B2-C4-S5-C6 57°; C4-S5-C6-C7 95°; B2 on C4 equatorial; S5 on C4 axial; hydrogen bond O3-H···O16 2.14 Å	5.18
4	H17-O1-B2-O3 -6°; O1-B2-O3-H18 4°; O1-B2-C4-S5 -45°; B2-C4-S5-C6 -45°; C4-S5-C6-C7 -177°; B2 on C4 equatorial; S5 on C4 axial	5.70
5	H17-O1-B2-O3 3°; O1-B2-O3-H18 0°; O1-B2-C4-S5 97°; B2-C4-S5-C6 68°; C4-S5-C6-C7 -120°; B2 on C4 equatorial; S5 on C4 axial	8.51